## Conformers (computed, gas phase, atoms numbered as in the SMILES, hydrogens last, from a machine-learned potential, ±0.4 kJ/mol)

### N=C(CCO)[C@@H]1CO1

conformer: shape, ΔE (kJ/mol)
1: N1-C2-C3-C4 4°; C2-C3-C4-O5 -62°; C3-C4-O5-H14 65°; N1-C2-C6-C7 65°; hydrogen bond N1-H···O8 2.25 Å; hydrogen bond O5-H···N1 2.12 Å, 0.0
2: N1-C2-C3-C4 90°; C2-C3-C4-O5 64°; C3-C4-O5-H14 -173°; N1-C2-C6-C7 67°; hydrogen bond N1-H···O8 2.26 Å, 12.8
3: N1-C2-C3-C4 -87°; C2-C3-C4-O5 -63°; C3-C4-O5-H14 180°; N1-C2-C6-C7 66°; hydrogen bond N1-H···O8 2.25 Å, 14.5
4: N1-C2-C3-C4 -7°; C2-C3-C4-O5 64°; C3-C4-O5-H14 -65°; N1-C2-C6-C7 -67°; hydrogen bond O5-H···N1 2.13 Å, 17.0
5: N1-C2-C3-C4 67°; C2-C3-C4-O5 66°; C3-C4-O5-H14 -174°; N1-C2-C6-C7 -142°, 18.6

### N=C(CCO)CC1CCC1

1: N1-C2-C3-C4 13°; C2-C3-C4-O5 -65°; C3-C4-O5-H16 62°; N1-C2-C6-C7 118°; C2-C6-C7-C8 -62°; hydrogen bond O5-H···N1 2.06 Å, 0.0
2: N1-C2-C3-C4 -12°; C2-C3-C4-O5 64°; C3-C4-O5-H16 -62°; N1-C2-C6-C7 -5°; C2-C6-C7-C8 -73°; hydrogen bond O5-H···N1 2.07 Å, 1.6
3: N1-C2-C3-C4 9°; C2-C3-C4-O5 -64°; C3-C4-O5-H16 63°; N1-C2-C6-C7 -95°; C2-C6-C7-C8 -74°; hydrogen bond O5-H···N1 2.08 Å, 1.8
4: N1-C2-C3-C4 13°; C2-C3-C4-O5 -65°; C3-C4-O5-H16 62°; N1-C2-C6-C7 119°; C2-C6-C7-C8 -67°; hydrogen bond O5-H···N1 2.06 Å, 3.0
5: N1-C2-C3-C4 11°; C2-C3-C4-O5 -64°; C3-C4-O5-H16 62°; N1-C2-C6-C7 -91°; C2-C6-C7-C8 43°; hydrogen bond O5-H···N1 2.06 Å, 10.9